# Conformers, computed (isolated molecules, atoms numbered as in the SMILES, hydrogens last, ±0.4 kJ/mol)

## Sc1ccc(C2CCC2)cc1

| conformer | shape | relative energy (kJ/mol) |
| --- | --- | --- |
| 1 | H12-S1-C2-C3 -5°; C4-C5-C6-C7 -55° | 0.00 |
| 2 | H12-S1-C2-C3 176°; C4-C5-C6-C7 161° | 6.56 |
| 3 | H12-S1-C2-C3 6°; C4-C5-C6-C7 46° | 7.85 |

## Sc1ccc(Cc2ccccc2)cc1

| conformer | shape | relative energy (kJ/mol) |
| --- | --- | --- |
| 1 | H15-S1-C2-C3 2°; C4-C5-C6-C7 134°; C5-C6-C7-C8 -64° | 0.00 |
| 2 | H15-S1-C2-C3 179°; C4-C5-C6-C7 116°; C5-C6-C7-C8 115° | 0.24 |

## [N-]=[N+]=Cc1ccc(CO)cc1

| conformer | shape | relative energy (kJ/mol) |
| --- | --- | --- |
| 1 | N2-C3-C4-C5 -180°; C6-C7-C8-O9 52°; C7-C8-O9-H17 53° | 0.00 |
| 2 | N2-C3-C4-C5 0°; C6-C7-C8-O9 -152°; C7-C8-O9-H17 -172° | 4.46 |
| 3 | N2-C3-C4-C5 180°; C6-C7-C8-O9 -149°; C7-C8-O9-H17 -172° | 4.74 |

## c1cc(C2CCC2)ccc1C1CCC1

| conformer | shape | relative energy (kJ/mol) |
| --- | --- | --- |
| 1 | C2-C3-C4-C5 -53°; C9-C10-C11-C12 -127° | 0.00 |
| 2 | C2-C3-C4-C5 37°; C9-C10-C11-C12 -127° | 0.78 |
| 3 | C2-C3-C4-C5 94°; C9-C10-C11-C12 127° | 6.52 |
| 4 | C2-C3-C4-C5 -129°; C9-C10-C11-C12 18° | 6.61 |

## c1ccc(-c2ccc(C3CCC3)cc2)cc1

| conformer | shape | relative energy (kJ/mol) |
| --- | --- | --- |
| 1 | C3-C4-C5-C6 -39°; C7-C8-C9-C10 -59° | 0.00 |
| 2 | C3-C4-C5-C6 39°; C7-C8-C9-C10 1° | 7.07 |
| 3 | C3-C4-C5-C6 141°; C7-C8-C9-C10 27° | 7.86 |

## c1ccc(Cc2ccc([C@@H]3CO3)cc2)cc1

| conformer | shape | relative energy (kJ/mol) |
| --- | --- | --- |
| 1 | C3-C4-C5-C6 127°; C4-C5-C6-C7 124°; C8-C9-C10-C11 51° | 0.00 |
| 2 | C3-C4-C5-C6 118°; C4-C5-C6-C7 137°; C8-C9-C10-C11 49° | 0.05 |
| 3 | C3-C4-C5-C6 -123°; C4-C5-C6-C7 61°; C8-C9-C10-C11 47° | 0.15 |
| 4 | C3-C4-C5-C6 60°; C4-C5-C6-C7 -112°; C8-C9-C10-C11 52° | 0.21 |
| 5 | C3-C4-C5-C6 111°; C4-C5-C6-C7 156°; C8-C9-C10-C11 -129° | 0.77 |